Deprotonation enthalpy by substituent (calculated, gas phase, 298.15 K, ±0.5 kcal/mol):

{"substituent": "nitro", "molecule": "O=[N+]([O-])CNc1cccc(F)c1", "product": "O=[N+]([O-])[CH-]Nc1cccc(F)c1", "deprotonation_enthalpy_kcal_per_mol": 344.8}
{"substituent": "methylsulfonyl", "molecule": "CS(=O)(=O)CNc1cccc(F)c1", "product": "CS(=O)(=O)[CH-]Nc1cccc(F)c1", "deprotonation_enthalpy_kcal_per_mol": 356.2}
{"substituent": "acetyl", "molecule": "CC(=O)CNc1cccc(F)c1", "product": "CC(=O)[CH-]Nc1cccc(F)c1", "deprotonation_enthalpy_kcal_per_mol": 351.4}
{"substituent": "methoxycarbonyl", "molecule": "COC(=O)CNc1cccc(F)c1", "product": "COC(=O)[CH-]Nc1cccc(F)c1", "deprotonation_enthalpy_kcal_per_mol": 358.7}
{"substituent": "formyl", "molecule": "O=CCNc1cccc(F)c1", "product": "O=C[CH-]Nc1cccc(F)c1", "deprotonation_enthalpy_kcal_per_mol": 348.6}
{"substituent": "carbamoyl", "molecule": "NC(=O)CNc1cccc(F)c1", "product": "NC(=O)[CH-]Nc1cccc(F)c1", "deprotonation_enthalpy_kcal_per_mol": 361.4}
{"substituent": "carboxy", "molecule": "O=C(O)CNc1cccc(F)c1", "product": "O=C(O)[CH-]Nc1cccc(F)c1", "deprotonation_enthalpy_kcal_per_mol": 355.5}
{"substituent": "cyano", "molecule": "N#CCNc1cccc(F)c1", "product": "N#C[CH-]Nc1cccc(F)c1", "deprotonation_enthalpy_kcal_per_mol": 359.1}